# Bond dissociation enthalpies of CC(=O)NCOC(=O)OCF, calculated (gas phase, 298.15 K, ±0.02 eV)

| bond | radicals formed | bond dissociation enthalpy (eV) |
| --- | --- | --- |
| C-O | [CH2]NC(C)=O + [O]C(=O)OCF | 3.750 |
| C-C | [CH3] + O=[C]NCOC(=O)OCF | 3.809 |
| C-O | CC(=O)NCOC([O])=O + [CH2]F | 4.055 |
| C-O | CC(=O)NCO[C]=O + [O]CF | 4.149 |
| C-N | C[C]=O + [NH]COC(=O)OCF | 4.176 |
| C-H | CC(=O)N[CH]OC(=O)OCF + [H] | 4.216 |
| C-N | CC([NH])=O + [CH2]OC(=O)OCF | 4.246 |
| C-H | [CH2]C(=O)NCOC(=O)OCF + [H] | 4.289 |
| C-H | CC(=O)NCOC(=O)O[CH]F + [H] | 4.367 |
| C-O | CC(=O)NC[O] + O=[C]OCF | 4.408 |
| N-H | CC(=O)[N]COC(=O)OCF + [H] | 4.775 |
| C-F | [CH2]OC(=O)OCNC(C)=O + [F] | 4.931 |